A relaxed molecule, computed positions (Å). Atoms in no particular order

21
C8H9FN2O
H 1.019 0.622 -1.686
H 1.361 -1.278 1.269
C -0.277 -1.174 -0.092
C -0.405 3.082 0.112
F -0.439 4.422 0.187
C -0.334 0.323 -0.042
H 1.067 -3.599 -0.502
N 1.239 -3.154 0.389
N -0.501 -1.628 -1.489
C 0.382 2.488 -0.857
H -1.040 -1.628 0.544
H -1.716 0.365 1.597
C 0.416 1.101 -0.927
H -1.768 2.850 1.741
C -1.123 0.958 0.913
H 0.951 3.105 -1.536
C 1.116 -1.717 0.302
C -1.163 2.346 1.003
H 0.574 -3.539 1.046
O -1.208 -2.607 -1.565
H 1.850 -1.339 -0.411

Bonds of each atom but hydrogen, with their lengths:
C3: C6 1.499, N9 1.486, H11 1.092, C17 1.546
C4: F5 1.343, C10 1.382, C18 1.382
F5: C4 1.343
C6: C3 1.499, C13 1.397, C15 1.392
N8: H7 1.011, C17 1.445, H19 1.011
N9: C3 1.486, O20 1.210
C10: C4 1.382, C13 1.389, H16 1.080
C13: H1 1.081, C6 1.397, C10 1.389
C15: C6 1.392, H12 1.082, C18 1.391
C17: H2 1.090, C3 1.546, N8 1.445, H21 1.091
C18: C4 1.382, H14 1.079, C15 1.391
O20: N9 1.210

Double bond: N9=O20
Aromatic bonds: C4:C10, C4:C18, C6:C13, C6:C15, C10:C13, C15:C18

C3 [C@H]: H11, N9, C6 anticlockwise seen from C17

SMILES: NC[C@H](N=O)c1ccc(F)cc1

Atoms in the order of the SMILES: N8, C17, C3, N9, O20, C6, C13, C10, C4, F5, C18, C15